Bonds broken and formed, computed (gas phase, 298.15 K, bond dissociation enthalpies in kcal/mol, ±0.5 kcal/mol)

O=Cc1cocc1C(=O)O + hydrogen chloride, Cl → O=C(O)Cl + O=Cc1ccoc1; broken C-C in O=Cc1cocc1C(=O)O 114.9, Cl-H in hydrogen chloride, Cl 103.0; formed C-Cl in O=C(O)Cl 84.1, C-H in O=Cc1ccoc1 121.7; ΔH 217.9 - 205.8 = 12.1 kcal/mol

O=Cc1cocc1CO + water, O → O=Cc1cocc1C(O)O + hydrogen, [H][H]; broken C-H in O=Cc1cocc1CO 82.3, O-H in water, O 118.6; formed C-O in O=Cc1cocc1C(O)O 85.3, H-H in hydrogen, [H][H] 104.1; ΔH 200.9 - 189.4 = 11.5 kcal/mol

O=Cc1cocc1Cl + ammonia, N → formamide, NC=O + Clc1ccoc1; broken C-C in O=Cc1cocc1Cl 105.5, N-H in ammonia, N 107.2; formed C-N in formamide, NC=O 99.4, C-H in Clc1ccoc1 121.4; ΔH 212.7 - 220.8 = -8.1 kcal/mol

O=Cc1cocc1O + hydrogen peroxide, OO → water, O + O=C(O)c1cocc1O; broken H-C in O=Cc1cocc1O 92.3, O-O in hydrogen peroxide, OO 50.1; formed H-O in water, O 118.6, C-O in O=C(O)c1cocc1O 111.3; ΔH 142.4 - 229.9 = -87.5 kcal/mol

O=[N+]([O-])c1ccoc1 + hydrogen chloride, Cl → O=[N+]([O-])c1ccoc1Cl + hydrogen, [H][H]; broken C-H in O=[N+]([O-])c1ccoc1 122.5, Cl-H in hydrogen chloride, Cl 103.0; formed C-Cl in O=[N+]([O-])c1ccoc1Cl 101.0, H-H in hydrogen, [H][H] 104.1; ΔH 225.5 - 205.1 = 20.4 kcal/mol